# Calculated tautomers (isolated molecules, 298.15 K, machine-learned potential, ±0.6 kcal/mol)

tautomer A                     tautomer B                     ΔH (A to B) (kcal/mol)  ΔG (A to B) (kcal/mol)  B at equilibrium (%)
C=CC(CC(C)=O)OC=N              C=CC(CC(=C)O)OC=N              8.0                     8.9                     <1
C=CC(CC(C)=O)OC=N              C=CC(C=C(C)O)OC=N              3.5                     4.4                     <1
C=CN1CC(C=O)CC1=O              C=CN1CC(C=O)C=C1O              25.7                    25.3                    <1
C=CN1CC(C=O)CC1=O              C=CN1CC(=CO)CC1=O              7.2                     7.2                     <1
C=CN1CC(C=O)CC1=O              C=CN1CC(=CO)C=C1O              30.2                    29.3                    <1
O=[N+]([O-])c1cnccc1O          O=c1cc[nH]cc1[N+](=O)[O-]      11.1                    10.4                    <1
O=[N+]([O-])c1cnccc1O          O=C1C=CN=CC1[N+](=O)[O-]       29.2                    27.9                    <1
CN(C=CCC(=O)O)Cc1ccc(C#N)cc1   CN(C=CC=C(O)O)Cc1ccc(C#N)cc1   21.7                    21.2                    <1
O=C(O)CC(=O)Nc1cccc(C(=O)O)c1  O=C(C=C(O)O)Nc1cccc(C(=O)O)c1  8.8                     9.9                     <1
O=C(O)CC(=O)Nc1cccc(C(=O)O)c1  O=C(O)c1cccc(N=C(O)C=C(O)O)c1  21.6                    22.6                    <1
O=C(O)CC(=O)Nc1cccc(C(=O)O)c1  O=C(O)CC(O)=Nc1cccc(C(=O)O)c1  13.1                    13.4                    <1
O=C(O)CC(=O)Nc1cccc(C(=O)O)c1  O=C(O)C=C(O)Nc1cccc(C(=O)O)c1  8.3                     9.2                     <1
CN(CN)C(=O)CC(C)(C)C           CN(CN)C(O)=CC(C)(C)C           24.4                    25.1                    <1
CC(=O)c1cccc(S(=O)(=O)NCCN)c1  C=C(O)c1cccc(S(=O)(=O)NCCN)c1  11.2                    11.6                    <1
NC(=O)c1ccc2cccnc2c1           N=C(O)c1ccc2cccnc2c1           11.9                    12.2                    <1
COC(=O)C1CC(C#N)CO1            COC(O)=C1CC(C#N)CO1            25.0                    24.6                    <1
CC(=O)NC1CCC(=O)C(CN)C1        CC(O)=NC1CCC(=O)C(CN)C1        12.3                    13.0                    <1
CC(=O)NC1CCC(=O)C(CN)C1        C=C(O)NC1CCC(O)=C(CN)C1        30.5                    31.8                    <1
CC(=O)NC1CCC(=O)C(CN)C1        CC(O)=NC1CC=C(O)C(CN)C1        21.5                    22.2                    <1
CC(=O)NC1CCC(=O)C(CN)C1        C=C(O)NC1CCC(=O)C(CN)C1        26.4                    27.9                    <1
O=C(C=CCCc1ccccc1)CO           O=CC(O)C=CCCc1ccccc1           5.8                     6.2                     <1
O=C(C=CCCc1ccccc1)CO           OC=C(O)C=CCCc1ccccc1           8.5                     8.2                     <1
O=C(C=CCCc1ccccc1)CO           O=CC(O)CC=CCc1ccccc1           6.4                     6.1                     <1
O=C(C=CCCc1ccccc1)CO           OCC(O)=CC=CCc1ccccc1           10.2                    10.4                    <1
CSCNC(=O)C(N)c1ccccc1          CSCN=C(O)C(N)c1ccccc1          14.4                    14.4                    <1
CSCNC(=O)C(N)c1ccccc1          CSCNC(O)=C(N)c1ccccc1          20.2                    20.6                    <1
CSCNC(=O)C(N)c1ccccc1          CSCNC(O)C(=N)c1ccccc1          18.9                    19.4                    <1